**Vibrations, computed (gas phase, harmonic)**

CCC(=O)O/N=C/COC, C6H11NO3:

Frequencies (harmonic, cm-1): 19, 42, 54, 92, 98, 128, 189, 215, 243, 275, 327, 356, 414, 527, 559, 577, 681, 811, 884, 922, 930, 970, 1020, 1035, 1099, 1115, 1121, 1148, 1183, 1190, 1229, 1290, 1311, 1335, 1388, 1402, 1427, 1472, 1481, 1496, 1502, 1503, 1511, 1517, 1689, 1847, 3012, 3034, 3058, 3059, 3074, 3096, 3105, 3132, 3138, 3143, 3150
Zero-point energy: 108.1 kcal/mol
Entropy at 298.15 K (vibrations below 60 cm^-1 counted as 60): 455.8 J/(mol K)
Rotational constants (GHz): 4.140, 0.458, 0.448

CCC(=O)O/N=C\COC, C6H11NO3:

Frequencies (harmonic, cm-1): 27, 75, 83, 94, 114, 142, 192, 224, 232, 270, 294, 443, 481, 535, 548, 550, 723, 813, 828, 847, 968, 1010, 1024, 1048, 1084, 1113, 1113, 1178, 1187, 1189, 1245, 1254, 1290, 1304, 1392, 1406, 1427, 1461, 1480, 1499, 1501, 1503, 1510, 1519, 1710, 1834, 2994, 3004, 3026, 3058, 3063, 3072, 3107, 3136, 3142, 3150, 3196
Zero-point energy: 108.2 kcal/mol
Entropy at 298.15 K (vibrations below 60 cm^-1 counted as 60): 447.5 J/(mol K)
Rotational constants (GHz): 4.527, 0.472, 0.432

C=C/C=C/CSC, C6H10S:

Frequencies (harmonic, cm-1): 52, 84, 146, 164, 166, 221, 271, 354, 439, 502, 646, 714, 760, 843, 882, 921, 958, 973, 980, 1006, 1033, 1084, 1157, 1225, 1254, 1307, 1322, 1329, 1357, 1455, 1467, 1474, 1492, 1650, 1705, 3042, 3048, 3104, 3130, 3137, 3148, 3148, 3153, 3159, 3245
Zero-point energy: 89.6 kcal/mol
Entropy at 298.15 K (vibrations below 60 cm^-1 counted as 60): 390.4 J/(mol K)
Rotational constants (GHz): 5.282, 0.892, 0.812